Computed geometry and vibrations (gas phase, Å, at the energy minimum)

**C=C[C@@H](O)/C=C/N, C5H9NO**

16
C5H9NO
H 1.9834 2.2254 -2.4197
H -0.1560 -2.2271 3.0427
H -0.3559 -1.2641 -0.9396
H -1.6866 -1.4730 2.3151
O -1.9271 -0.4905 0.1615
H 1.0987 -1.6212 1.0478
C -0.6374 -1.7101 2.2256
C 0.0462 -1.3782 1.1334
H -2.2281 0.1575 -0.4781
H 0.1505 1.3579 0.5841
N 1.2412 2.2519 -1.7426
C 0.6929 1.0144 -1.4271
C 0.1481 0.6701 -0.2550
C -0.5263 -0.6496 -0.0457
H 1.4802 2.8227 -0.9487
H 0.6761 0.3137 -2.2536

Harmonic vibrations (cm^-1): 80, 93, 191, 231, 288, 309, 362, 372, 435, 504, 620, 629, 685, 833, 935, 949, 970, 998, 1020, 1055, 1139, 1153, 1216, 1252, 1311, 1322, 1330, 1383, 1411, 1458, 1657, 1695, 1729, 2976, 3151, 3155, 3167, 3169, 3256, 3570, 3677, 3844
Zero-point energy: 3.694 eV
Entropy at 298.15 K (vibrations below 60 cm^-1 counted as 60): 368.2 J/(mol K)
Rotational constants (GHz): 6.471, 1.260, 1.132

**NC(=O)[C@@H]1CC[C@@](OCC(=O)N[C@@H]2SCOC[C@@H]2Cl)(C(F)F)N1, C12H18ClF2N3O4S**

41
C12H18ClF2N3O4S
C -2.0308 0.5610 -0.5449
C -1.3098 1.6691 0.1961
C 0.4791 -2.8581 0.7659
N 0.1820 -1.8166 1.5722
H 0.1717 3.3399 1.2012
F -2.8218 -2.8924 -2.9257
C 2.8230 4.3953 0.6421
H 1.8867 3.9628 2.9856
C -2.6340 -1.6231 -2.4849
N -1.7017 -2.2990 -0.3122
C -1.4405 -1.5703 -1.5379
S 1.9078 3.2918 -0.4678
H 3.1369 2.7796 3.4309
O -1.1121 -0.2043 -1.3074
C 1.6787 2.0788 2.0151
Cl 2.6757 0.6660 1.5667
H -0.6729 -1.3174 1.4081
C 0.8553 2.5731 0.8306
F -3.7765 -1.2684 -1.8366
H 0.8700 -4.0157 -1.5291
H 0.9896 1.7313 2.7853
O 3.4692 3.7233 1.6871
H 2.1312 5.1438 1.0417
H 3.5838 4.8823 0.0398
H -0.2670 -2.2312 -3.2655
H 0.6611 -1.6197 -1.8967
H -2.7884 1.0300 -1.1721
C -0.2047 -2.2178 -2.1794
N 0.0406 1.5465 0.2547
H -0.8006 -4.2953 -2.0637
C 2.5529 3.1766 2.6054
H -2.5016 -0.9648 -3.3418
H 0.9324 -1.3849 2.0822
C -0.1348 -3.6046 -1.5496
C -0.6618 -3.3273 -0.1437
H -1.0895 -4.2109 0.3288
O -1.9385 2.5684 0.7223
O 1.5530 -3.4309 0.7603
H 0.4691 0.7930 -0.2597
H -2.5335 -0.0620 0.1968
H -2.6291 -2.6980 -0.3004

Harmonic vibrations (cm^-1): 16, 22, 32, 35, 50, 60, 74, 88, 98, 108, 119, 134, 167, 179, 204, 230, 243, 270, 297, 318, 333, 348, 360, 392, 398, 423, 428, 469, 505, 510, 526, 538, 550, 576, 596, 601, 641, 649, 656, 661, 695, 720, 737, 743, 770, 816, 832, 884, 902, 912, 942, 965, 968, 992, 995, 1016, 1028, 1037, 1061, 1084, 1107, 1117, 1118, 1124, 1142, 1157, 1166, 1172, 1203, 1222, 1232, 1246, 1264, 1269, 1278, 1289, 1304, 1316, 1329, 1342, 1343, 1345, 1348, 1366, 1381, 1387, 1397, 1412, 1419, 1478, 1483, 1487, 1491, 1495, 1505, 1546, 1600, 1753, 1764, 2984, 3009, 3054, 3065, 3072, 3078, 3081, 3093, 3108, 3115, 3127, 3132, 3143, 3153, 3568, 3583, 3605, 3721
Zero-point energy: 8.747 eV
Entropy at 298.15 K (vibrations below 60 cm^-1 counted as 60): 666.0 J/(mol K)
Rotational constants (GHz): 0.380, 0.131, 0.111